Bridge cut from silver, Ag66, computed

Root-mean-square spreads of the atoms along three axes (Å): as cut 6.0 × 3.4 × 1.5, relaxed 3.8 × 2.8 × 2.1

Energy released: 21.6 eV, error not measured

---

Cactus cut from germanium, Ge22H28, heated, 1.5 ps at each temperature

temperature (K)	bonds left from before heating	pieces	outcome
300	100%	1	holds its shape
700	100%	1	holds its shape
1100	100%	1	holds its shape
1600	100%	1	holds its shape
2200	100%	1	holds its shape

---

Horse cut from diamond, C37H46, heated, 1.5 ps at each temperature

| temperature (K) | bonds left from before heating | pieces | outcome |
| --- | --- | --- | --- |
| 300 | 100% | 1 | holds its shape |
| 700 | 100% | 1 | holds its shape |
| 1100 | 100% | 1 | holds its shape |
| 1600 | 100% | 1 | holds its shape |
| 2200 | 100% | 1 | holds its shape |

---

Ladder cut from gold, Au30, heated, 1.5 ps at each temperature

temperature (K)	bonds left from before heating	pieces	outcome
300	100%	1	bends but holds
700	100%	1	bends but holds
1100	100%	1	bends but holds
1600	97%	1	bends but holds
2200	72%	1	rearranges

Relaxed (Å):
Au -3.23 -1.26 1.59
Au -3.89 -0.55 6.13
Au -4.38 -0.53 10.69
Au -4.73 -1.80 13.05
Au -2.35 -0.80 3.99
Au -2.88 -0.14 8.51
Au -3.27 0.38 12.96
Au -2.64 -1.42 14.76
Au -0.65 -1.16 1.85
Au -1.22 -0.31 6.34
Au -1.72 0.25 10.87
Au -0.67 -0.03 13.43
Au 0.40 -0.65 4.22
Au -0.16 0.17 8.75
Au 0.92 0.22 11.25
Au 1.95 -1.13 2.08
Au 1.44 -0.22 6.64
Au 1.96 0.10 13.68
Au 3.69 -1.58 0.17
Au 3.06 -0.65 4.54
Au 2.49 0.04 9.07
Au 3.59 0.06 11.50
Au 3.18 -0.04 15.98
Au 5.73 -0.79 4.89
Au 6.80 -0.49 7.30
Au 6.28 -0.05 11.82
Au 4.69 -1.15 2.51
Au 4.11 -0.32 6.98
Au 5.20 -0.16 9.39
Au 4.72 -0.04 13.91